One bond to hydrogen stretched or pressed: calculated positions (Å) and forces (meV/Å, ±9); atoms in the order of the SMILES, hydrogens last

molecule,bond,relaxed length (Å),length (Å),"force on H, away from its neighbour (meV/Å)",energy above the relaxed shape (meV)
C=CCCN(C)/C=C/CO,C4–H17,1.091,1.420,-4345,969

C=CCCN(C)/C=C/CO:

atom,x (Å),y (Å),z (Å),Fx (meV/Å),Fy (meV/Å),Fz (meV/Å)
C1,-4.064,0.177,1.127,34,15,52
C2,-3.129,0.023,0.191,-55,-2,-12
C3,-1.666,0.227,0.412,-30,-166,-418
C4,-0.893,-1.090,0.274,-537,-1289,-3002
N5,0.546,-0.952,0.389,-242,-109,-398
C6,1.048,-0.579,1.691,-47,-37,67
C7,1.208,-0.447,-0.710,80,50,-34
C8,2.364,0.241,-0.721,-39,-19,22
C9,3.014,0.639,-2.002,40,0,-4
O10,3.114,2.055,-2.147,0,-8,4
H11,-3.805,0.494,2.130,-7,-7,-15
H12,-5.108,-0.005,0.918,-10,4,-9
H13,-3.428,-0.298,-0.802,33,-1,4
H14,-1.497,0.654,1.402,46,-66,50
H15,-1.269,0.934,-0.322,-3,5,22
H16,-1.235,-1.791,1.036,-49,-134,-236
H17,-1.175,-1.672,-0.990,835,1757,3885
H18,2.085,-0.898,1.787,-11,-9,-15
H19,1.008,0.503,1.866,-10,7,-5
H20,0.459,-1.081,2.454,4,1,12
H21,0.734,-0.697,-1.653,-13,-15,18
H22,2.858,0.528,0.197,15,13,15
H23,4.042,0.282,-2.056,-14,4,1
H24,2.467,0.203,-2.845,-10,-2,-4
H25,2.257,2.418,-1.915,-9,9,-3